## Geometry (calculated, isolated molecules, Å, at the energy minimum)

23
C5H9FN2O5S
H -1.4120 0.1620 -2.5723
H -0.2848 -2.0581 1.3839
H 3.4379 -1.3703 1.0281
C -0.2765 -1.0007 1.6376
O 1.5874 0.7631 1.0694
H -0.7022 -0.8474 2.6250
H 0.8184 1.1962 -2.0827
O -3.4471 1.1269 -1.8886
O -0.0371 -1.3401 -1.0716
C -1.1901 0.6457 -1.6274
S 1.4621 -0.4693 1.7971
O -2.4271 2.0023 -0.1854
F -0.4846 2.5677 -2.7828
H -1.3616 0.6639 0.9324
N -2.4644 1.3137 -1.2008
C -0.7027 -0.4153 -0.6461
C 2.4046 -1.7041 0.9642
H 0.0450 2.2473 -0.8656
N -0.9858 -0.2329 0.6626
C -0.1040 1.6926 -1.7892
H 2.2818 -2.6503 1.4839
O 1.7758 -0.5294 3.1942
H 2.0668 -1.7638 -0.0660

Structure: CS(=O)(=O)CNC(=O)[C@H](CF)[N+](=O)[O-]

17
C4H9N3O
H -1.1154 -1.1587 1.0121
H -2.6885 0.6900 -0.0814
C -0.8348 -0.1061 0.9779
N -1.6883 0.6656 0.0422
H -1.4936 0.1924 2.8800
C -0.7013 0.8301 -0.8957
H 1.0609 0.8789 0.4320
C 1.0445 -1.0178 -0.6224
N -0.6751 0.3701 2.3156
O -0.7070 1.2583 -2.0221
H 0.2900 -1.7126 -0.9980
N 1.9267 -0.6692 -1.7256
H 2.6954 -0.1022 -1.3925
H 1.6182 -1.5530 0.1346
H 1.4199 -0.1040 -2.3967
C 0.3426 0.1731 0.0140
H -0.4940 1.3650 2.3260

Structure: NC[C@H]1C(=O)N[C@@H]1N

18
C6H8BrNO2
O -2.7812 2.0849 -1.5839
H 0.5125 -1.4544 2.0482
H 0.7486 -2.4828 0.6334
O -0.3122 -0.8047 0.2667
C 2.0610 -0.8045 0.7299
H -1.9190 2.0551 0.8038
H -1.9838 0.1535 -2.9041
H -1.0936 -0.5798 -1.5997
H -0.4944 0.4674 1.8860
C -2.0443 1.2026 -1.1764
H 1.4904 0.6649 -0.6336
C 2.3032 0.2189 -0.0778
H 3.2970 0.6205 -0.1951
Br 3.4410 -1.6320 1.7252
C -0.7842 0.3301 0.8506
N -1.6019 0.1973 -1.9776
C 0.7300 -1.4500 0.9769
C -1.5693 1.2131 0.2275

Structure: C=C(Br)CO/C=C\C(N)=O

23
C9H10N2O2
N -1.6694 0.4705 0.6698
C 1.2457 -0.2783 -2.0101
O -4.0920 -0.5084 0.1112
H -4.4407 -0.9341 2.0461
H 2.4410 0.4813 1.0475
H 2.1654 -1.7513 -3.2761
C 0.3002 1.4157 -0.3912
N 3.2000 -1.5839 -1.5096
H -2.0726 0.3865 -0.2483
H -2.6218 0.7512 2.5185
C -0.4382 0.9960 0.8661
H 4.0705 -1.2433 0.3209
O 0.0551 1.0961 1.9767
C -2.4442 -0.0250 1.7686
C 3.2563 -0.9546 -0.3309
C 2.2027 -1.2378 -2.3238
H 0.8036 2.3536 -0.1610
H 0.4643 -0.0421 -2.7203
C 2.3518 0.0164 0.0758
C 1.3141 0.3713 -0.7833
H -0.3924 1.5882 -1.2143
C -3.7675 -0.5309 1.2740
H -1.9317 -0.8370 2.2937

Structure: O=CCNC(=O)Cc1ccncc1